Calculated positions (Å), relaxed molecules. Atoms in the order of the SMILES, hydrogens last

C[Si](C)(C)[C@H]1CC[C@H]1F:

atom x y z
C1 -0.70 -2.01 -0.35
Si2 -0.96 -0.26 0.25
C3 -1.46 -0.30 2.06
C4 -2.27 0.59 -0.77
C5 0.63 0.74 0.14
C6 1.99 0.12 0.57
C7 2.64 0.76 -0.68
C8 1.24 1.04 -1.24
F9 0.88 0.08 -2.19
H10 -1.62 -2.59 -0.22
H11 0.09 -2.51 0.21
H12 -0.43 -2.02 -1.40
H13 -0.69 -0.77 2.67
H14 -1.64 0.70 2.45
H15 -2.38 -0.87 2.19
H16 -3.23 0.08 -0.69
H17 -1.99 0.61 -1.82
H18 -2.42 1.62 -0.44
H19 0.47 1.69 0.65
H20 1.99 -0.97 0.53
H21 2.38 0.44 1.53
H22 3.17 1.68 -0.45
H23 3.27 0.12 -1.31
H24 1.05 2.01 -1.70

CC(C)(C)C=O:

atom x y z
C1 -0.88 0.73 -0.96
C2 -0.03 -0.07 0.03
C3 1.41 -0.14 -0.48
C4 -0.09 0.54 1.42
C5 -0.58 -1.48 0.04
O6 -1.00 -2.06 1.01
H7 -1.91 0.81 -0.62
H8 -0.88 0.27 -1.95
H9 -0.48 1.74 -1.06
H10 2.04 -0.70 0.22
H11 1.82 0.86 -0.57
H12 1.46 -0.62 -1.45
H13 0.30 1.56 1.40
H14 -1.12 0.57 1.79
H15 0.49 -0.04 2.13
H16 -0.56 -1.98 -0.95

Double bond: C5=O6

O=C(O)Cc1ccc(Br)o1:

atom x y z
O1 1.78 -0.87 1.26
C2 0.76 -0.62 1.84
O3 0.54 -0.95 3.13
C4 -0.45 0.08 1.26
C5 -0.36 0.27 -0.20
C6 -0.12 1.34 -1.00
C7 -0.14 0.86 -2.35
C8 -0.41 -0.46 -2.25
Br9 -0.60 -1.78 -3.54
O10 -0.55 -0.85 -0.96
H11 1.35 -1.38 3.44
H12 -1.34 -0.48 1.54
H13 -0.53 1.05 1.75
H14 0.07 2.35 -0.67
H15 0.01 1.42 -3.26

Double bond: O1=C2
Aromatic bonds: C5:C6, C5:O10, C6:C7, C7:C8, C8:O10

C#CC/C=C/O[C@H](C=C)CF:

atom x y z
C1 2.46 -3.26 -1.62
C2 2.27 -2.07 -1.71
C3 2.04 -0.63 -1.81
C4 0.88 -0.11 -0.99
C5 0.10 -0.90 -0.25
O6 -0.97 -0.54 0.51
C7 -1.41 0.80 0.42
C8 -0.61 1.75 1.27
C9 0.30 1.37 2.16
C10 -2.85 0.80 0.87
F11 -3.65 0.18 -0.07
H12 2.63 -4.30 -1.55
H13 2.95 -0.11 -1.51
H14 1.88 -0.38 -2.86
H15 0.74 0.95 -1.01
H16 0.26 -1.97 -0.19
H17 -1.38 1.12 -0.63
H18 -0.84 2.80 1.14
H19 0.83 2.09 2.76
H20 0.54 0.32 2.30
H21 -3.21 1.83 0.98
H22 -2.94 0.27 1.81

Double bonds: C4=C5, C8=C9
Triple bond: C1#C2

COC(=O)CCCc1ccc(C#N)cc1:

atom x y z
C1 -0.65 -2.48 -3.27
O2 0.28 -1.94 -2.32
C3 0.39 -0.61 -2.35
O4 -0.26 0.10 -3.09
C5 1.41 -0.13 -1.36
C6 1.35 1.37 -1.11
C7 0.04 1.84 -0.47
C8 -0.23 1.16 0.84
C9 0.44 1.55 2.00
C10 0.22 0.89 3.21
C11 -0.68 -0.17 3.26
C12 -0.92 -0.85 4.51
N13 -1.11 -1.39 5.51
C14 -1.36 -0.57 2.11
C15 -1.13 0.10 0.92
H16 -0.63 -3.56 -3.12
H17 -1.65 -2.09 -3.09
H18 -0.35 -2.23 -4.28
H19 1.29 -0.69 -0.43
H20 2.39 -0.41 -1.75
H21 2.19 1.65 -0.47
H22 1.48 1.90 -2.06
H23 0.10 2.92 -0.31
H24 -0.78 1.66 -1.16
H25 1.13 2.37 1.97
H26 0.74 1.20 4.10
H27 -2.06 -1.39 2.16
H28 -1.66 -0.21 0.02

Double bond: C3=O4
Triple bond: C12#N13
Aromatic bonds: C8:C9, C8:C15, C9:C10, C10:C11, C11:C14, C14:C15

C=C(C)C1COOC1:

atom x y z
C1 -1.49 1.61 0.52
C2 -0.58 0.64 0.52
C3 0.09 0.18 1.78
C4 -0.19 -0.04 -0.77
C5 -0.20 -1.57 -0.72
O6 1.16 -1.95 -0.57
O7 1.80 -1.07 -1.53
C8 1.29 0.21 -1.16
H9 -1.98 1.93 -0.39
H10 -1.78 2.10 1.44
H11 -0.28 0.74 2.63
H12 -0.09 -0.88 1.96
H13 1.17 0.30 1.73
H14 -0.85 0.31 -1.57
H15 -0.60 -1.99 -1.65
H16 -0.73 -1.98 0.13
H17 1.86 0.61 -0.32
H18 1.40 0.84 -2.03

Double bond: C1=C2